# Computed conformers of CCOc1cncc(N(C(C)=O)C(F)F)n1 (isolated molecules, atoms numbered as in the SMILES, hydrogens last, machine-learned potential, ±0.1 kcal/mol)

conformer,shape,ΔE (kcal/mol)
1,C1-C2-O3-C4 179°; C2-O3-C4-C5 -179°; C7-C8-N9-C10 -119°; C8-N9-C10-C11 9°; C8-N9-C13-F14 -68°,0.00
2,C1-C2-O3-C4 84°; C2-O3-C4-C5 178°; C7-C8-N9-C10 114°; C8-N9-C10-C11 -7°; C8-N9-C13-F14 67°,0.50
3,C1-C2-O3-C4 177°; C2-O3-C4-C5 -178°; C7-C8-N9-C10 44°; C8-N9-C10-C11 178°; C8-N9-C13-F14 -109°,1.55
4,C1-C2-O3-C4 -82°; C2-O3-C4-C5 179°; C7-C8-N9-C10 44°; C8-N9-C10-C11 177°; C8-N9-C13-F14 -108°,2.08